**Electron affinities of radicals (calculated, isolated molecules, 298.15 K, ±0.5 kcal/mol)**

radical	anion	electron affinity (kcal/mol)
COC(=O)[CH]C=CCSC	COC(=O)[CH-]C=CCSC	44.8
[CH2]C(=O)NCC(=O)CC(F)(F)F	[CH2-]C(=O)NCC(=O)CC(F)(F)F	50.3
CC(=O)N[CH]C(=O)CC(F)(F)F	CC(=O)N[CH-]C(=O)CC(F)(F)F	51.2
[O]CC(CCc1ccccn1)c1ccc(F)cc1	[O-]CC(CCc1ccccn1)c1ccc(F)cc1	52.7
COC1=NC(C=O)=C[N]1	COc1nc(C=O)c[n-]1	68.7
CC(=O)NCC(=O)[CH]C(F)(F)F	CC(=O)NCC(=O)[CH-]C(F)(F)F	74.6
CC(=O)[N]CC(=O)CC(F)(F)F	CC(=O)[N-]CC(=O)CC(F)(F)F	79.4